## Conformers, calculated (gas phase, atoms numbered as in the SMILES, hydrogens last, machine-learned potential, ±0.1 kcal/mol)

### c1snc2c1[C@@H](NC[C@]13CCCC[C@@H]1SCC3)CC2

conformer: shape | relative energy (kcal/mol)
- 1: C5-C6-N7-C8 -66°; C6-N7-C8-C9 176°; N7-C8-C9-C10 -65°; C8 on C9 axial; C17 on C9 equatorial; S15 on C14 equatorial | 0.00
- 2: C5-C6-N7-C8 69°; C6-N7-C8-C9 -149°; N7-C8-C9-C10 -57°; C8 on C9 axial; C17 on C9 equatorial; S15 on C14 equatorial | 0.75
- 3: C5-C6-N7-C8 47°; C6-N7-C8-C9 164°; N7-C8-C9-C10 -69°; C8 on C9 axial; C17 on C9 equatorial; S15 on C14 equatorial | 1.70
- 4: C5-C6-N7-C8 55°; C6-N7-C8-C9 -164°; N7-C8-C9-C10 -53°; C8 on C9 axial; C17 on C9 equatorial; S15 on C14 equatorial | 1.81
- 5: C5-C6-N7-C8 -179°; C6-N7-C8-C9 177°; N7-C8-C9-C10 -62°; C8 on C9 axial; C17 on C9 equatorial; S15 on C14 equatorial | 1.82

### c1snc2c1[C@@H](NC[C@]13CCCC[C@H]1SCC3)CC2

- 1: C5-C6-N7-C8 -69°; C6-N7-C8-C9 -175°; N7-C8-C9-C10 -58°; C8 on C9 axial; C17 on C9 equatorial; S15 on C14 axial | 0.00
- 2: C5-C6-N7-C8 67°; C6-N7-C8-C9 -157°; N7-C8-C9-C10 -174°; C8 on C9 axial; C17 on C9 equatorial; S15 on C14 axial | 0.05
- 3: C5-C6-N7-C8 65°; C6-N7-C8-C9 -161°; N7-C8-C9-C10 -58°; C8 on C9 axial; C17 on C9 equatorial; S15 on C14 axial | 0.47
- 4: C5-C6-N7-C8 -82°; C6-N7-C8-C9 161°; N7-C8-C9-C10 56° | 2.79
- 5: C5-C6-N7-C8 -167°; C6-N7-C8-C9 -179°; N7-C8-C9-C10 -73° | 2.91

### c1snc2c1[C@@H]1CCCC[C@@H]21

- 1: C5 on C6 equatorial; C4 on C11 equatorial | 0.00
- 2: differs in other angles | 3.47

### c1snc2c1[C@@H]1CCCC[C@H]21

- 1: differs in other angles | 0.00
- 2: differs in other angles | 0.49

### c1snc2c1[C@@H]1SCCCC[C@H]1S2

- 1: differs in other angles | 0.00
- 2: differs in other angles | 1.03
- 3: differs in other angles | 2.68

### c1snc2c1CCCCN2

- 1: differs in other angles | 0.00
- 2: differs in other angles | 1.58
- 3: differs in other angles | 3.01
- 4: differs in other angles | 4.73